## Computed bond dissociation enthalpy by substituent (gas phase, 298.15 K, machine-learned potential, ±2 kJ/mol)

{"substituent": "benzyl", "molecule": "CC(=O)CNC(=O)NCCc1ccccc1", "product": "CC(=O)C[NH] + O=[C]NCCc1ccccc1", "bond_dissociation_enthalpy_kj_per_mol": 401}
{"substituent": "nitro", "molecule": "CC(=O)CNC(=O)NC[N+](=O)[O-]", "product": "CC(=O)C[NH] + O=[C]NC[N+](=O)[O-]", "bond_dissociation_enthalpy_kj_per_mol": 416}
{"substituent": "dimethylamino", "molecule": "CC(=O)CNC(=O)NCN(C)C", "product": "CC(=O)C[NH] + CN(C)CN[C]=O", "bond_dissociation_enthalpy_kj_per_mol": 402}
{"substituent": "methoxy", "molecule": "COCNC(=O)NCC(C)=O", "product": "COCN[C]=O + CC(=O)C[NH]", "bond_dissociation_enthalpy_kj_per_mol": 397}
{"substituent": "formyl", "molecule": "CC(=O)CNC(=O)NCC=O", "product": "CC(=O)C[NH] + O=[C]NCC=O", "bond_dissociation_enthalpy_kj_per_mol": 402}

{"substituent": "vinyl", "molecule": "C=CC(C=C)NC(=O)c1ccccc1", "product": "C=CC(C=C)NC(=O)c1c[c]ccc1 + [H]", "bond_dissociation_enthalpy_kj_per_mol": 472}
{"substituent": "aminomethyl", "molecule": "C=CC(CN)NC(=O)c1ccccc1", "product": "C=CC(CN)NC(=O)c1c[c]ccc1 + [H]", "bond_dissociation_enthalpy_kj_per_mol": 472}
{"substituent": "formyl", "molecule": "C=CC(C=O)NC(=O)c1ccccc1", "product": "C=CC(C=O)NC(=O)c1c[c]ccc1 + [H]", "bond_dissociation_enthalpy_kj_per_mol": 472}
{"substituent": "ethynyl", "molecule": "C#CC(C=C)NC(=O)c1ccccc1", "product": "C#CC(C=C)NC(=O)c1c[c]ccc1 + [H]", "bond_dissociation_enthalpy_kj_per_mol": 472}
{"substituent": "carbamoyl", "molecule": "C=CC(NC(=O)c1ccccc1)C(N)=O", "product": "C=CC(NC(=O)c1c[c]ccc1)C(N)=O + [H]", "bond_dissociation_enthalpy_kj_per_mol": 471}

{"substituent": "acetyl", "molecule": "CC(=O)c1cncc(C(C)(C)C)c1", "product": "CC(=O)c1[c]ncc(C(C)(C)C)c1 + [H]", "bond_dissociation_enthalpy_kj_per_mol": 444}
{"substituent": "isopropyl", "molecule": "CC(C)c1cncc(C(C)(C)C)c1", "product": "CC(C)c1[c]ncc(C(C)(C)C)c1 + [H]", "bond_dissociation_enthalpy_kj_per_mol": 445}
{"substituent": "acetamido", "molecule": "CC(=O)Nc1cncc(C(C)(C)C)c1", "product": "CC(=O)Nc1[c]ncc(C(C)(C)C)c1 + [H]", "bond_dissociation_enthalpy_kj_per_mol": 442}
{"substituent": "mercapto", "molecule": "CC(C)(C)c1cncc(S)c1", "product": "CC(C)(C)c1cn[c]c(S)c1 + [H]", "bond_dissociation_enthalpy_kj_per_mol": 448}
{"substituent": "acetoxy", "molecule": "CC(=O)Oc1cncc(C(C)(C)C)c1", "product": "CC(=O)Oc1[c]ncc(C(C)(C)C)c1 + [H]", "bond_dissociation_enthalpy_kj_per_mol": 454}